Enthalpies of isomers (computed, gas phase, 298.15 K):

C3H9NO3S (±1.5 kJ/mol)

isomer: enthalpy above the lowest of these (kJ/mol)
C[C@@H](N)OS(C)(=O)=O: 0
C[C@@](N)(O)S(C)(=O)=O: 15
CS(=O)(=O)C[C@@H](N)O: 27

C10H7N5O4S (±4 kJ/mol)

O=C(O)[C@@]1(C(=O)Cc2nncs2)COc2ncnnc21: 0
COc1c(S)c(C(=O)OC#N)c(N)c2nc(O)nnc12: 7